**Conformers, calculated (gas phase, atoms numbered as in the SMILES, hydrogens last, ±0.1 kcal/mol)**

C(=N/c1ncnc(CNc2ccccc2)n1)/c1cncnn1

conformer	shape	ΔE (kcal/mol)
1	C1-N2-C3-N4 -113°; N6-C7-C8-N9 148°; C7-C8-N9-C10 -67°; C8-N9-C10-C11 -21°; N2-C1-C17-C18 -159°	0.00
2	C1-N2-C3-N4 106°; N6-C7-C8-N9 -74°; C7-C8-N9-C10 -69°; C8-N9-C10-C11 165°; N2-C1-C17-C18 -24°	0.22
3	C1-N2-C3-N4 70°; N6-C7-C8-N9 -62°; C7-C8-N9-C10 -58°; C8-N9-C10-C11 -32°; N2-C1-C17-C18 25°	1.15

C(=N\c1ncnc(CNc2ccccc2)n1)/c1cncnn1

conformer	shape	ΔE (kcal/mol)
1	C1-N2-C3-N4 -38°; N6-C7-C8-N9 -166°; C7-C8-N9-C10 -164°; C8-N9-C10-C11 -19°; N2-C1-C17-C18 1°	0.00
2	C1-N2-C3-N4 -41°; N6-C7-C8-N9 -15°; C7-C8-N9-C10 165°; C8-N9-C10-C11 18°; N2-C1-C17-C18 0°	0.22
3	C1-N2-C3-N4 -138°; N6-C7-C8-N9 17°; C7-C8-N9-C10 -167°; C8-N9-C10-C11 164°; N2-C1-C17-C18 1°	0.23
4	C1-N2-C3-N4 135°; N6-C7-C8-N9 -65°; C7-C8-N9-C10 -61°; C8-N9-C10-C11 -27°; N2-C1-C17-C18 0°	0.29

Cc1ccc(CC(=S)OCC2CC2)cc1

conformer	shape	ΔE (kcal/mol)
1	C4-C5-C6-C7 95°; C5-C6-C7-S8 -100°; C6-C7-O9-C10 -175°; C7-O9-C10-C11 177°; O9-C10-C11-C12 -149°	0.00
2	C4-C5-C6-C7 96°; C5-C6-C7-S8 -99°; C6-C7-O9-C10 -174°; C7-O9-C10-C11 175°; O9-C10-C11-C12 -148°	0.01
3	C4-C5-C6-C7 -91°; C5-C6-C7-S8 -103°; C6-C7-O9-C10 -173°; C7-O9-C10-C11 171°; O9-C10-C11-C12 -147°	0.06
4	C4-C5-C6-C7 81°; C5-C6-C7-S8 99°; C6-C7-O9-C10 176°; C7-O9-C10-C11 -178°; O9-C10-C11-C12 151°	0.06
5	C4-C5-C6-C7 -83°; C5-C6-C7-S8 -100°; C6-C7-O9-C10 -176°; C7-O9-C10-C11 179°; O9-C10-C11-C12 81°	0.22

COc1[nH]cnc1/C(S)=C\CC(=O)c1ccccn1

conformer	shape	ΔE (kcal/mol)
1	C1-O2-C3-N4 -126°; N6-C7-C8-S9 45°; C7-C8-S9-H25 -26°; C8-C10-C11-C12 147°; C10-C11-C12-O13 7°	0.00
2	C1-O2-C3-N4 126°; N6-C7-C8-S9 -44°; C7-C8-S9-H25 27°; C8-C10-C11-C12 -144°; C10-C11-C12-O13 0°	0.06
3	C1-O2-C3-N4 -134°; N6-C7-C8-S9 46°; C7-C8-S9-H25 -27°; C8-C10-C11-C12 107°; C10-C11-C12-O13 -111°	0.51
4	C1-O2-C3-N4 -114°; N6-C7-C8-S9 -137°; C7-C8-S9-H25 -19°; C8-C10-C11-C12 59°; C10-C11-C12-O13 7°	0.95
5	C1-O2-C3-N4 146°; N6-C7-C8-S9 124°; C7-C8-S9-H25 -36°; C8-C10-C11-C12 -49°; C10-C11-C12-O13 -47°	1.08

O=C(Oc1ccccc1)C1CC[C@H]2CCCC[C@@H]2CC1

conformer	shape	ΔE (kcal/mol)
1	O1-C2-O3-C4 -4°; C2-O3-C4-C5 -77°; O1-C2-C10-C11 -35°; C12 on C13 equatorial; C19 on C18 equatorial	0.00
2	O1-C2-O3-C4 3°; C2-O3-C4-C5 61°; O1-C2-C10-C11 33°; C12 on C13 equatorial; C19 on C18 equatorial	0.17
3	O1-C2-O3-C4 5°; C2-O3-C4-C5 59°; O1-C2-C10-C11 29°; C12 on C13 equatorial; C19 on C18 equatorial	0.19
4	O1-C2-O3-C4 1°; C2-O3-C4-C5 60°; O1-C2-C10-C11 -109°; C12 on C13 equatorial; C19 on C18 equatorial	0.57
5	O1-C2-O3-C4 1°; C2-O3-C4-C5 119°; O1-C2-C10-C11 20°; C12 on C13 equatorial; C19 on C18 equatorial	1.97

O=C(Oc1ccccc1)[C@H]1CC[C@@H]2CCCC[C@@H]2CC1

conformer	shape	ΔE (kcal/mol)
1	O1-C2-O3-C4 -2°; C2-O3-C4-C5 -124°; O1-C2-C10-C11 -18°; C12 on C13 axial; C19 on C18 equatorial	0.00
2	O1-C2-O3-C4 -3°; C2-O3-C4-C5 112°; O1-C2-C10-C11 -21°; C12 on C13 axial; C19 on C18 equatorial	0.03
3	O1-C2-O3-C4 -1°; C2-O3-C4-C5 -91°; O1-C2-C10-C11 125°	2.84
4	O1-C2-O3-C4 169°; C2-O3-C4-C5 -76°; O1-C2-C10-C11 -30°; C12 on C13 axial; C19 on C18 equatorial	3.50
5	O1-C2-O3-C4 0°; C2-O3-C4-C5 121°; O1-C2-C10-C11 46°	3.74